# Conformers, calculated (isolated molecules, atoms numbered as in the SMILES, hydrogens last, from a machine-learned potential, ±0.004 eV)

## CC[Si](C)(C)c1cc[nH]n1

conformer,shape,relative energy (eV)
1,C1-C2-Si3-C4 -179°; C2-Si3-C6-C7 -60°,0.000
2,C1-C2-Si3-C4 60°; C2-Si3-C6-C7 -63°,0.014
3,C1-C2-Si3-C4 -61°; C2-Si3-C6-C7 180°,0.018

## CC[Si](C)(C)c1ccc(C(F)F)cc1C(=O)c1cnccn1

conformer,shape,relative energy (eV)
1,C1-C2-Si3-C4 167°; C2-Si3-C6-C7 -135°; C8-C9-C10-F11 -148°; C13-C14-C15-O16 -144°; C14-C15-C17-C18 -159°,0.000
2,C1-C2-Si3-C4 -74°; C2-Si3-C6-C7 -100°; C8-C9-C10-F11 150°; C13-C14-C15-O16 143°; C14-C15-C17-C18 157°,0.019
3,C1-C2-Si3-C4 55°; C2-Si3-C6-C7 -22°; C8-C9-C10-F11 -123°; C13-C14-C15-O16 -142°; C14-C15-C17-C18 -158°,0.034
4,C1-C2-Si3-C4 75°; C2-Si3-C6-C7 134°; C8-C9-C10-F11 -39°; C13-C14-C15-O16 141°; C14-C15-C17-C18 158°,0.049
5,C1-C2-Si3-C4 65°; C2-Si3-C6-C7 -18°; C8-C9-C10-F11 -35°; C13-C14-C15-O16 -141°; C14-C15-C17-C18 -158°,0.051

## CC[Si](C)(C)c1ccc(C)c(OC)c1

conformer,shape,relative energy (eV)
1,C1-C2-Si3-C4 -61°; C2-Si3-C6-C7 -118°; C9-C11-O12-C13 180°,0.000
2,C1-C2-Si3-C4 -60°; C2-Si3-C6-C7 61°; C9-C11-O12-C13 180°,0.002
3,C1-C2-Si3-C4 59°; C2-Si3-C6-C7 -36°; C9-C11-O12-C13 -180°,0.009
4,C1-C2-Si3-C4 61°; C2-Si3-C6-C7 -96°; C9-C11-O12-C13 -180°,0.021
5,C1-C2-Si3-C4 60°; C2-Si3-C6-C7 5°; C9-C11-O12-C13 -180°,0.023

## CC[Si](C)(C)c1ccc(O[C@H](Cl)CCO)nc1

conformer,shape,relative energy (eV)
1,C1-C2-Si3-C4 177°; C2-Si3-C6-C7 44°; C8-C9-O10-C11 169°; C9-O10-C11-Cl12 -77°; O10-C11-C13-C14 53°,0.000
2,C1-C2-Si3-C4 59°; C2-Si3-C6-C7 -55°; C8-C9-O10-C11 175°; C9-O10-C11-Cl12 -80°; O10-C11-C13-C14 -64°,0.007
3,C1-C2-Si3-C4 59°; C2-Si3-C6-C7 -53°; C8-C9-O10-C11 172°; C9-O10-C11-Cl12 -78°; O10-C11-C13-C14 54°,0.011
4,C1-C2-Si3-C4 -59°; C2-Si3-C6-C7 -14°; C8-C9-O10-C11 171°; C9-O10-C11-Cl12 -78°; O10-C11-C13-C14 179°,0.052
5,C1-C2-Si3-C4 -61°; C2-Si3-C6-C7 179°; C8-C9-O10-C11 171°; C9-O10-C11-Cl12 -79°; O10-C11-C13-C14 -177°,0.081

## CC[Si](C)(C)c1ccc2c(C)c(S(C)(=O)=O)ccc2c1

conformer,shape,relative energy (eV)
1,C1-C2-Si3-C4 -180°; C2-Si3-C6-C7 -61°; C10-C12-S13-C14 -71°,0.000
2,C1-C2-Si3-C4 -61°; C2-Si3-C6-C7 -76°; C10-C12-S13-C14 -69°,0.013
3,C1-C2-Si3-C4 -62°; C2-Si3-C6-C7 -70°; C10-C12-S13-C14 -71°,0.018
4,C1-C2-Si3-C4 60°; C2-Si3-C6-C7 138°; C10-C12-S13-C14 -69°,0.019
5,C1-C2-Si3-C4 58°; C2-Si3-C6-C7 -100°; C10-C12-S13-C14 70°,0.032

## CC[Si](C)(C)c1ccccc1

conformer,shape,relative energy (eV)
1,C1-C2-Si3-C4 -60°; C2-Si3-C6-C7 -121°,0.000
2,C1-C2-Si3-C4 -61°; C2-Si3-C6-C7 -64°,0.015